Bond strengths (computed, gas phase, 298.15 K, ±0.5 kcal/mol)

Oc1ccc(C(F)(F)F)[nH]1

bond: radicals formed | bond dissociation enthalpy (kcal/mol)
C-O: [OH] + FC(F)(F)c1cc[c][nH]1 | 115.8
C-C: Oc1cc[c][nH]1 + F[C](F)F | 117.9
C-F: Oc1ccc([C](F)F)[nH]1 + [F] | 118.5
O-H: [O]c1ccc(C(F)(F)F)[nH]1 + [H] | 70.6
C-H: Oc1[c]cc(C(F)(F)F)[nH]1 + [H] | 120.2
C-H: Oc1c[c]c(C(F)(F)F)[nH]1 + [H] | 120.2
N-H: OC1=CC=C(C(F)(F)F)[N]1 + [H] | 82.1

Oc1ccc[nH]1

C-O: [OH] + [c]1ccc[nH]1 | 115.5
O-H: [O]c1ccc[nH]1 + [H] | 67.8
C-H: Oc1[c]cc[nH]1 + [H] | 120.1
C-H: Oc1c[c]c[nH]1 + [H] | 119.2
C-H: Oc1cc[c][nH]1 + [H] | 120.2
N-H: OC1=CC=C[N]1 + [H] | 80.2

Sc1ccc(-c2ccc(Cl)cc2)[nH]1

C-S: [SH] + Clc1ccc(-c2cc[c][nH]2)cc1 | 95.8
C-C: Sc1cc[c][nH]1 + Clc1cc[c]cc1 | 126.6
C-Cl: Sc1ccc(-c2cc[c]cc2)[nH]1 + [Cl] | 97.2
S-H: [S]c1ccc(-c2ccc(Cl)cc2)[nH]1 + [H] | 69.7
C-H: Sc1[c]cc(-c2ccc(Cl)cc2)[nH]1 + [H] | 120.0
C-H: Sc1c[c]c(-c2ccc(Cl)cc2)[nH]1 + [H] | 119.0
C-H: Sc1ccc(-c2[c]cc(Cl)cc2)[nH]1 + [H] | 111.9
C-H: Sc1ccc(-c2c[c]c(Cl)cc2)[nH]1 + [H] | 114.4
N-H: SC1=CC=C(c2ccc(Cl)cc2)[N]1 + [H] | 81.8